Calculated electron affinities of radicals (isolated molecules, 298.15 K, ±2 kJ/mol)

{"radical": "COC(=O)c1cccc(C=CCC[NH])c1", "anion": "COC(=O)c1cccc(C=CCC[NH-])c1", "electron_affinity_kj_per_mol": 103}
{"radical": "[CH2]S(=O)(=O)C1CCSC(Cl)O1", "anion": "[CH2-]S(=O)(=O)C1CCSC(Cl)O1", "electron_affinity_kj_per_mol": 258}